# Proton affinities (computed, isolated molecules, 298.15 K, ±2 kJ/mol)

## Nc1csc(NO)c1

ion formed: atom; proton affinity (kJ/mol)
[NH3+]c1csc(NO)c1: N; 889.2
Nc1csc([NH2+]O)c1: N; 864.6

## CCC1CC(O)CCC1=O

CCC1CC(O)CCC1=[OH+]: O; 857.0
CCC1CC([OH2+])CCC1=O: O; 776.1

## FC(F)(F)c1cccc(Br)n1

FC(F)(F)c1cccc(Br)[nH+]1: N; 866.6

## O=C(O)CCC[N+](=O)[O-]

O=[N+]([O-])CCCC(O)=[OH+]: O; 828.4

## O=C(O)C=CC=NOc1ccccc1

O=C(O)C=CC=[NH+]Oc1ccccc1: N; 883.7
OC(=[OH+])C=CC=NOc1ccccc1: O; 829.1

## NCCNCN

NCCNC[NH3+]: N; 994.9
NCNCC[NH3+]: N; 992.9
NCC[NH2+]CN: N; 985.7

## CC(=O)NC1C2CCCCC21

CC(=[OH+])NC1C2CCCCC21: O; 918.7